**Deprotonation enthalpies (computed, gas phase, 298.15 K, machine-learned potential, ±2 kJ/mol)**

**CC(=O)OCC(N)CF**

ion formed: atom, deprotonation enthalpy (kJ/mol)
[CH2-]C(=O)OCC(N)CF: C, 1520
CC(=O)OCC([NH-])CF: N, 1602

**CC(=O)C12CNCCC1CSO2**

[CH2-]C(=O)C12CNCCC1CSO2: C, 1499
CC(=O)C12C[N-]CCC1CSO2: N, 1588